# Bond lengths and angles (calculated, gas phase, atoms numbered as in the SMILES, hydrogens last)

## C=C[C@@H](N/C=C/C#N)C(=C)C

bond	length (Å)
C1=C2	1.331
C2-C3	1.503
C3-N4	1.452
N4-C5	1.362
C5=C6	1.350
C6-C7	1.421
C7#N8	1.160
C3-C9	1.519
C9=C10	1.332
C9-C11	1.498

angle	value (degrees)
C1-C2-C3	124.0
C2-C3-N4	108.7
C2-C3-C9	109.6
N4-C3-C9	113.2
C3-N4-C5	121.7
N4-C5-C6	126.0
C5-C6-C7	120.0
C6-C7-N8	179.3
C3-C9-C10	122.2
C3-C9-C11	114.6
C10-C9-C11	123.2

## C=C[C@@H](N/C=C\C#N)C(=C)C

bond	length (Å)
C1=C2	1.331
C2-C3	1.505
C3-N4	1.454
N4-C5	1.360
C5=C6	1.352
C6-C7	1.420
C7#N8	1.161
C3-C9	1.517
C9=C10	1.333
C9-C11	1.498

angle	value (degrees)
C1-C2-C3	125.8
C2-C3-N4	110.9
C2-C3-C9	110.9
N4-C3-C9	112.1
C3-N4-C5	119.7
N4-C5-C6	125.4
C5-C6-C7	119.4
C6-C7-N8	175.7
C3-C9-C10	120.3
C3-C9-C11	116.6
C10-C9-C11	123.1

## C=C[C@@H](N/C=C/C#N)C(F)F

bond	length (Å)
C1=C2	1.329
C2-C3	1.507
C3-N4	1.440
N4-C5	1.364
C5=C6	1.348
C6-C7	1.421
C7#N8	1.160
C3-C9	1.520
C9-F10	1.360
C9-F11	1.352

angle	value (degrees)
C1-C2-C3	124.4
C2-C3-N4	115.7
C2-C3-C9	111.6
N4-C3-C9	106.8
C3-N4-C5	122.8
N4-C5-C6	126.4
C5-C6-C7	119.9
C6-C7-N8	179.2
C3-C9-F10	109.6
C3-C9-F11	110.1
F10-C9-F11	107.6

## C=C[C@@H](N/C=C/C#N)c1ccc(C)cc1

bond	length (Å)
C1=C2	1.331
C2-C3	1.502
C3-N4	1.455
N4-C5	1.364
C5=C6	1.350
C6-C7	1.422
C7#N8	1.160
C3-C9	1.518
C9:C10	1.392
C10:C11	1.389
C11:C12	1.394
C12-C13	1.502
C12:C14	1.394
C14:C15	1.390
C15:C9	1.391

angle	value (degrees)
C1-C2-C3	123.6
C2-C3-N4	108.5
C2-C3-C9	110.1
N4-C3-C9	112.0
C3-N4-C5	121.5
N4-C5-C6	126.1
C5-C6-C7	119.8
C6-C7-N8	179.2
C3-C9-C10	119.5
C3-C9-C15	121.6
C10-C9-C15	118.9
C9-C10-C11	120.6
C10-C11-C12	120.9
C11-C12-C13	121.0